Calculated vibrations (gas phase, harmonic)

C=C[C@H](N/C=C\CC(=O)O)c1ccc(N)cc1, C13H16N2O2:

Frequencies (harmonic, cm-1): 20, 31, 41, 52, 61, 85, 91, 139, 162, 206, 212, 239, 274, 346, 353, 384, 415, 418, 424, 442, 472, 537, 556, 578, 630, 638, 645, 653, 661, 709, 739, 768, 781, 806, 831, 848, 856, 907, 941, 944, 954, 958, 974, 981, 1001, 1014, 1032, 1091, 1109, 1142, 1160, 1171, 1192, 1197, 1235, 1253, 1281, 1304, 1306, 1309, 1316, 1322, 1352, 1369, 1398, 1415, 1459, 1472, 1484, 1519, 1557, 1635, 1656, 1674, 1692, 1704, 1791, 2973, 3052, 3137, 3144, 3159, 3164, 3169, 3179, 3181, 3193, 3221, 3238, 3531, 3565, 3667, 3765
Zero-point energy: 716.0 kJ/mol
Entropy at 298.15 K (vibrations below 60 cm^-1 counted as 60): 555.7 J/(mol K)
Rotational constants (GHz): 0.923, 0.212, 0.185

N[C@H]1O[C@H](OC(=O)[C@]2(F)CCSC2)C[C@H]2SCSC[C@@H]12, C12H18FNO3S3:

Frequencies (harmonic, cm-1): 4, 19, 30, 37, 64, 68, 115, 138, 161, 182, 190, 207, 229, 273, 281, 295, 316, 330, 362, 367, 374, 396, 419, 452, 460, 506, 531, 547, 588, 638, 652, 685, 703, 708, 742, 749, 777, 781, 788, 806, 832, 838, 851, 863, 905, 914, 939, 973, 983, 1000, 1024, 1027, 1054, 1071, 1079, 1097, 1103, 1130, 1142, 1146, 1172, 1182, 1197, 1218, 1220, 1232, 1251, 1261, 1264, 1266, 1292, 1308, 1316, 1323, 1348, 1352, 1359, 1380, 1400, 1413, 1431, 1442, 1460, 1473, 1480, 1482, 1484, 1497, 1660, 1832, 3027, 3050, 3061, 3068, 3070, 3071, 3084, 3084, 3088, 3091, 3108, 3126, 3128, 3133, 3145, 3151, 3505, 3605
Zero-point energy: 798.7 kJ/mol
Entropy at 298.15 K (vibrations below 60 cm^-1 counted as 60): 600.9 J/(mol K)
Rotational constants (GHz): 0.750, 0.107, 0.106

N[C@H]1O[C@H](OC(=O)[C@]2(F)CCSC2)C[C@@H]2SCSC[C@H]12, C12H18FNO3S3:

Frequencies (harmonic, cm-1): 25, 30, 40, 72, 75, 94, 124, 130, 149, 169, 190, 213, 247, 274, 283, 301, 312, 342, 357, 364, 389, 402, 441, 452, 459, 489, 502, 551, 586, 611, 644, 661, 698, 707, 713, 766, 770, 794, 800, 831, 842, 844, 862, 866, 893, 927, 928, 957, 966, 993, 1010, 1026, 1045, 1054, 1080, 1094, 1113, 1135, 1140, 1163, 1173, 1192, 1204, 1215, 1223, 1239, 1244, 1257, 1262, 1269, 1294, 1298, 1322, 1337, 1350, 1354, 1355, 1368, 1389, 1399, 1408, 1460, 1464, 1472, 1477, 1495, 1502, 1507, 1671, 1805, 3024, 3053, 3063, 3066, 3072, 3073, 3075, 3080, 3090, 3118, 3119, 3130, 3135, 3138, 3151, 3158, 3502, 3590
Zero-point energy: 799.4 kJ/mol
Entropy at 298.15 K (vibrations below 60 cm^-1 counted as 60): 594.0 J/(mol K)
Rotational constants (GHz): 0.523, 0.156, 0.148

N[C@H]1O[C@H](OC(=O)[C@]2(F)CCSC2)C[C@@H]2SCSC[C@@H]12, C12H18FNO3S3:

Frequencies (harmonic, cm-1): 16, 27, 38, 57, 65, 104, 123, 139, 154, 166, 202, 224, 230, 246, 276, 300, 315, 321, 336, 361, 362, 371, 404, 418, 440, 497, 530, 538, 550, 608, 677, 691, 700, 707, 745, 757, 784, 789, 799, 802, 837, 847, 857, 864, 905, 906, 939, 978, 985, 1000, 1021, 1053, 1073, 1081, 1087, 1099, 1102, 1116, 1139, 1158, 1175, 1182, 1193, 1196, 1219, 1225, 1233, 1264, 1267, 1275, 1286, 1312, 1319, 1324, 1347, 1354, 1360, 1380, 1396, 1409, 1431, 1433, 1435, 1467, 1474, 1484, 1488, 1498, 1667, 1815, 3005, 3043, 3047, 3051, 3053, 3059, 3068, 3084, 3086, 3096, 3109, 3113, 3127, 3129, 3145, 3147, 3525, 3615
Zero-point energy: 797.5 kJ/mol
Entropy at 298.15 K (vibrations below 60 cm^-1 counted as 60): 600.9 J/(mol K)
Rotational constants (GHz): 0.643, 0.106, 0.102